One bond to hydrogen stretched or pressed, calculated positions (Å) and forces (kcal/mol/Å, ±0.2). Atoms in the order of the SMILES, hydrogens last

| molecule | bond | relaxed length (Å) | length (Å) | force on H, away from its neighbour (kcal/mol/Å) | energy above the relaxed shape (kcal/mol) |
| --- | --- | --- | --- | --- | --- |
| COC(=O)[C@@H]1CC=CC(=O)C1 | C8–H19 | 1.082 | 1.406 | -110.4 | 24.2 |
| C=CO[C@@H](/C=C/OC(F)(F)F)c1ccc(N)cc1 | C6–H24 | 1.079 | 0.993 | 92.1 | 3.7 |
| CC(C)(C)COC(=O)/C=C\C1CC1 | C10–H26 | 1.087 | 1.195 | -62.0 | 3.7 |
| CO/C(CF)=N/CN | C7–H14 | 1.091 | 1.418 | -99.5 | 22.3 |
| CSCCCc1cccs1 | C4–H16 | 1.092 | 1.309 | -88.8 | 11.9 |
| NC[C@@H]1CN([N+](=O)[O-])CCO1 | C4–H17 | 1.097 | 1.205 | -58.0 | 3.5 |

## COC(=O)[C@@H]1CC=CC(=O)C1

{"atoms": ["C", "O", "C", "O", "C", "C", "C", "C", "C", "O", "C", "H", "H", "H", "H", "H", "H", "H", "H", "H", "H"],
 "positions": [[0.385, -3.466, 0.793], [0.138, -2.064, 0.958], [-0.153, -1.413, -0.178], [-0.22, -1.948, -1.255], [-0.35, 0.062, 0.079], [-1.003, 0.748, -1.111], [-1.024, 2.235, -0.94], [-0.202, 2.898, -0.115], [0.844, 2.204, 0.656], [1.575, 2.798, 1.425], [0.996, 0.718, 0.407], [1.216, -3.624, 0.11], [-0.498, -3.96, 0.4], [0.625, -3.836, 1.783], [-0.994, 0.157, 0.957], [-0.462, 0.485, -2.023], [-2.018, 0.377, -1.251], [-1.747, 2.791, -1.524], [-0.266, 4.294, 0.036], [1.468, 0.268, 1.276], [1.672, 0.6, -0.447]],
 "forces": [[0.6, 0.3, 0.4], [-0.1, -0.3, -0.4], [0.0, -0.1, -0.4], [0.0, 0.2, 0.4], [0.0, -0.5, 0.4], [1.2, -1.7, 1.0], [-1.1, 9.0, 0.4], [-7.3, 94.8, 7.4], [3.6, 10.2, 5.2], [-0.6, -2.7, -1.1], [-1.6, -0.2, -2.1], [-0.2, 0.0, 0.2], [-0.2, -0.1, -0.2], [-0.1, 0.0, -0.2], [0.1, 0.2, -0.1], [0.2, 0.2, -0.3], [-0.4, 0.3, 0.1], [0.1, -0.5, -0.1], [5.8, -109.7, -11.3], [0.0, 0.4, 0.4], [-0.2, 0.1, 0.2]]}

## C=CO[C@@H](/C=C/OC(F)(F)F)c1ccc(N)cc1

{"atoms": ["C", "C", "O", "C", "C", "C", "O", "C", "F", "F", "F", "C", "C", "C", "C", "N", "C", "C", "H", "H", "H", "H", "H", "H", "H", "H", "H", "H", "H", "H"],
 "positions": [[-1.702, -1.131, 3.076], [-1.531, -2.138, 2.219], [-0.621, -2.245, 1.216], [0.327, -1.184, 1.088], [1.437, -1.752, 0.254], [1.885, -1.175, -0.851], [2.943, -1.755, -1.534], [3.259, -1.179, -2.708], [4.27, -1.847, -3.229], [2.243, -1.2, -3.571], [3.62, 0.098, -2.565], [-0.284, 0.068, 0.514], [-1.272, 0.002, -0.465], [-1.8, 1.158, -1.02], [-1.346, 2.415, -0.611], [-1.832, 3.575, -1.212], [-0.351, 2.483, 0.367], [0.165, 1.32, 0.921], [-2.471, -1.231, 3.825], [-1.132, -0.217, 3.05], [-2.146, -3.025, 2.253], [0.721, -0.962, 2.087], [1.884, -2.675, 0.597], [1.528, -0.331, -1.233], [-1.635, -0.965, -0.787], [-2.568, 1.09, -1.78], [-2.756, 3.488, -1.6], [-1.749, 4.403, -0.646], [0.015, 3.448, 0.692], [0.932, 1.391, 1.685]],
 "forces": [[-0.1, -0.6, 0.0], [0.4, 0.6, -0.2], [-0.3, 0.1, 0.2], [0.4, -0.7, -0.1], [0.4, -1.1, 0.5], [31.3, -75.4, 35.3], [1.1, -1.2, -0.5], [0.6, -0.8, 0.4], [-0.4, 0.5, 0.1], [-0.3, 0.2, -0.1], [-0.2, -0.1, 0.2], [0.0, 0.8, -0.3], [0.2, -0.4, 0.0], [0.0, 0.0, -0.2], [0.4, -0.1, 0.4], [-0.4, 0.2, -0.1], [-0.2, 0.2, -0.4], [0.6, -0.1, 0.6], [0.0, 0.1, 0.0], [0.2, 0.2, -0.1], [-0.1, -0.4, 0.0], [0.0, 0.0, -0.1], [0.0, -0.2, 0.3], [-32.9, 78.2, -35.8], [-0.1, 0.0, 0.0], [0.0, 0.0, 0.1], [0.2, 0.0, 0.0], [0.0, 0.0, 0.0], [-0.1, -0.1, 0.0], [-0.4, 0.1, -0.3]]}

## CC(C)(C)COC(=O)/C=C\C1CC1

{"atoms": ["C", "C", "C", "C", "C", "O", "C", "O", "C", "C", "C", "C", "C", "H", "H", "H", "H", "H", "H", "H", "H", "H", "H", "H", "H", "H", "H", "H", "H", "H", "H"],
 "positions": [[-0.599, 2.668, 2.15], [0.148, 1.408, 2.578], [1.292, 1.78, 3.518], [-0.806, 0.446, 3.283], [0.767, 0.731, 1.366], [-0.28, 0.36, 0.458], [0.127, -0.299, -0.644], [1.287, -0.561, -0.862], [-1.035, -0.63, -1.489], [-0.974, -1.308, -2.645], [0.206, -1.856, -3.314], [0.197, -1.892, -4.827], [0.03, -3.161, -4.062], [-1.417, 2.425, 1.474], [0.071, 3.363, 1.642], [-1.015, 3.174, 3.022], [1.99, 2.466, 3.037], [1.845, 0.895, 3.833], [0.9, 2.269, 4.41], [-0.281, -0.456, 3.602], [-1.232, 0.92, 4.167], [-1.621, 0.153, 2.624], [1.458, 1.401, 0.851], [1.318, -0.166, 1.653], [-1.991, -0.291, -1.118], [-2.01, -1.499, -3.21], [1.154, -1.69, -2.831], [1.138, -1.709, -5.322], [-0.671, -1.486, -5.327], [0.856, -3.855, -4.03], [-0.95, -3.614, -4.042]],
 "forces": [[0.1, -0.1, 0.7], [-0.3, -0.3, -0.2], [-0.3, 0.9, -0.2], [0.9, 0.3, 0.0], [0.1, 0.0, 0.2], [-0.2, -0.3, -0.8], [0.1, -0.3, -0.3], [0.3, 0.1, 0.0], [-3.7, -0.5, -1.6], [-48.7, -8.1, -25.7], [-3.0, -1.0, -1.6], [0.4, -0.2, -0.3], [0.5, -0.8, -0.4], [-0.2, 0.0, -0.3], [0.1, 0.1, -0.1], [0.1, 0.0, -0.1], [-0.1, -0.1, -0.1], [0.3, -0.5, 0.3], [0.0, -0.1, 0.1], [-0.2, 0.0, -0.1], [-0.1, 0.1, 0.3], [-0.3, -0.2, -0.1], [0.1, 0.0, 0.1], [0.0, 0.1, 0.1], [0.7, -0.1, -0.1], [53.8, 9.8, 29.2], [-0.3, 0.4, 0.5], [-0.3, -0.1, 0.1], [0.1, 0.2, 0.3], [-0.4, 0.5, -0.1], [0.4, 0.4, 0.2]]}

## CO/C(CF)=N/CN

{"atoms": ["C", "O", "C", "C", "F", "N", "C", "N", "H", "H", "H", "H", "H", "H", "H", "H", "H"],
 "positions": [[1.022, -1.017, 2.185], [1.18, 0.206, 1.467], [0.323, 0.384, 0.441], [0.551, 1.745, -0.174], [0.703, 1.63, -1.546], [-0.516, -0.5, 0.109], [-1.43, -0.231, -1.005], [-1.01, -0.817, -2.256], [1.192, -1.867, 1.53], [1.764, -0.984, 2.976], [0.017, -1.088, 2.596], [1.458, 2.182, 0.235], [-0.296, 2.404, 0.016], [-1.626, 1.158, -1.215], [-2.388, -0.666, -0.729], [-0.855, -1.809, -2.135], [-0.132, -0.407, -2.543]],
 "forces": [[0.0, 0.2, 0.4], [-1.4, -0.8, -1.1], [3.2, 1.8, 1.6], [0.0, 0.4, -0.3], [2.2, 0.3, 0.2], [-6.3, 7.5, -7.4], [-5.8, 73.6, -9.6], [-1.2, 9.6, 1.6], [0.1, 0.0, -0.2], [-0.2, -0.2, 0.0], [0.2, 0.0, -0.1], [-0.3, -0.7, 0.0], [0.3, -0.4, 0.2], [10.1, -98.1, 13.9], [-0.5, 7.2, -0.7], [-0.8, -0.8, 1.6], [0.4, 0.2, -0.1]]}

## CSCCCc1cccs1

{"atoms": ["C", "S", "C", "C", "C", "C", "C", "C", "C", "S", "H", "H", "H", "H", "H", "H", "H", "H", "H", "H", "H", "H"],
 "positions": [[-1.304, -1.379, 2.956], [-1.689, -0.323, 1.549], [-0.871, -1.253, 0.233], [0.649, -1.298, 0.317], [1.306, 0.085, 0.3], [0.942, 0.889, -0.908], [0.067, 1.937, -0.99], [-0.088, 2.436, -2.314], [0.671, 1.754, -3.219], [1.576, 0.509, -2.465], [-1.82, -0.96, 3.816], [-1.665, -2.391, 2.785], [-0.236, -1.396, 3.166], [-1.283, -2.262, 0.218], [-1.18, -0.756, -0.688], [1.021, -1.933, 1.399], [1.015, -1.883, -0.531], [2.389, -0.035, 0.362], [0.989, 0.646, 1.179], [-0.45, 2.326, -0.125], [-0.731, 3.261, -2.579], [0.754, 1.919, -4.28]],
 "forces": [[0.2, 0.1, 0.2], [-0.1, -0.1, 0.4], [1.8, -2.4, 4.2], [20.3, -35.0, 61.8], [1.7, -1.9, 4.2], [-0.6, -0.6, -0.5], [-0.2, 0.0, -0.5], [0.5, -0.6, 0.6], [-0.3, 0.0, 0.2], [-0.2, 0.0, 0.1], [-0.4, 0.2, 0.1], [0.2, 0.2, -0.1], [-0.7, 0.0, 0.0], [0.2, 0.1, -0.1], [1.0, 0.2, -0.1], [-24.7, 42.3, -74.1], [1.4, -2.6, 3.9], [-0.4, 0.1, 0.1], [0.1, 0.0, 0.0], [0.0, 0.0, 0.0], [-0.1, 0.2, -0.1], [0.1, 0.0, -0.2]]}

## NC[C@@H]1CN([N+](=O)[O-])CCO1

{"atoms": ["N", "C", "C", "C", "N", "N", "O", "O", "C", "C", "O", "H", "H", "H", "H", "H", "H", "H", "H", "H", "H", "H"],
 "positions": [[-2.219, -0.158, 2.359], [-0.852, 0.251, 2.073], [-0.452, -0.265, 0.711], [1.007, 0.029, 0.41], [1.288, -0.372, -0.966], [2.634, -0.291, -1.312], [3.444, -0.358, -0.404], [2.896, -0.209, -2.5], [0.385, 0.188, -1.966], [-1.034, -0.126, -1.537], [-1.297, 0.366, -0.239], [-2.512, 0.19, 3.261], [-2.837, 0.245, 1.667], [-0.698, 1.337, 2.084], [-0.189, -0.189, 2.819], [-0.62, -1.348, 0.67], [1.231, 1.204, 0.558], [1.649, -0.539, 1.076], [0.599, -0.268, -2.927], [0.526, 1.27, -2.047], [-1.736, 0.357, -2.211], [-1.196, -1.208, -1.566]],
 "forces": [[-0.6, -0.3, 0.1], [0.0, 0.6, -0.2], [0.8, 2.8, -0.3], [9.6, 49.8, 3.5], [-1.0, 2.7, 3.1], [1.2, -0.5, 0.0], [0.0, 0.1, 0.2], [-0.3, 0.2, -0.2], [-0.6, -0.5, -0.6], [0.5, -0.3, 0.3], [-0.3, -0.3, -0.1], [0.1, -0.1, -0.2], [0.1, 0.0, 0.2], [0.0, -0.5, -0.1], [0.1, 0.0, 0.2], [0.4, 0.0, 0.0], [-10.8, -56.6, -6.8], [0.8, 2.3, 0.2], [0.0, 0.1, 0.2], [0.3, 0.1, 0.3], [-0.1, 0.2, 0.0], [-0.2, 0.1, 0.0]]}